## Tautomeric equilibria, calculated (gas phase, 298.15 K, from a machine-learned potential, ±0.02 eV)

tautomer A: tautomer B | ΔH (A to B) (eV) | ΔG (A to B) (eV) | B at equilibrium (%)
[O-][N+](O)=C1CCCC(Cc2ccccc2)O1: O=[N+]([O-])C1CCCC(Cc2ccccc2)O1 | -0.641 | -0.626 | >99
[O-][N+](O)=C1CCCC(F)O1: O=[N+]([O-])C1CCCC(F)O1 | -0.609 | -0.597 | >99
[O-][N+](O)=C1CCCC(S)O1: O=[N+]([O-])C1CCCC(S)O1 | -0.569 | -0.546 | >99
[O-][N+](O)=C1CCCC(c2ccccc2)O1: O=[N+]([O-])C1CCCC(c2ccccc2)O1 | -0.627 | -0.602 | >99
[O-][N+](O)=C1CCCCO1: O=[N+]([O-])C1CCCCO1 | -0.629 | -0.606 | >99
C#CC1CC(=C(O)O)CO1: C#CC1CC(C(=O)O)CO1 | -1.092 | -1.059 | >99
C#CC1CC(=C(N)O)CO1: C#CC1CC(C(N)=O)CO1 | -1.035 | -1.010 | >99
C#CC1CC(C(=N)O)CO1: C#CC1CC(C(N)=O)CO1 | -0.549 | -0.546 | >99
C#CC1CC(=CO)CO1: C#CC1CC(C=O)CO1 | -0.366 | -0.364 | >99